**Computed geometry (isolated molecules, Å, at the energy minimum)**

**C=CC/C=C/c1cccc(C(N)=O)c1, C12H13NO**

Rotational constants (GHz): 1.988, 0.246, 0.224

27
C12H13NO
C -0.232 -0.555 -0.896
H 0.553 0.976 -2.106
H -1.307 -1.414 1.398
C 0.114 -0.015 -2.070
C 1.635 -0.410 -5.223
C -1.378 -0.632 3.896
H -1.624 1.121 4.947
N -1.622 0.120 5.011
O -1.717 -1.797 3.819
C -0.085 0.071 0.424
C -0.048 -0.709 -3.390
H 0.959 0.227 -5.778
H 1.387 2.664 2.055
H -0.556 -1.663 -3.230
H -0.685 -1.541 -0.894
C 0.779 1.784 1.904
H -2.225 -0.300 5.695
C -0.727 -0.509 1.518
C 0.115 1.208 2.983
C 1.278 -0.941 -4.055
H 1.978 -1.571 -3.517
H 0.229 1.635 3.970
H 2.607 -0.601 -5.655
C -0.644 0.056 2.789
C 0.679 1.225 0.639
H -0.675 -0.107 -4.052
H 1.214 1.679 -0.184

**C=CC/C=C/c1cccc(CO)c1, C12H14O**

Rotational constants (GHz): 1.993, 0.291, 0.260

27
C12H14O
H -3.136 -1.913 2.822
C -1.515 -0.502 0.905
H 0.215 1.458 1.007
H -2.794 -3.443 -0.175
H -0.883 -3.229 -1.735
C 2.231 2.424 -0.516
O -4.274 -0.533 1.922
H 1.595 0.608 -1.583
H 1.894 2.962 0.373
C -0.442 -0.358 0.026
C -2.137 -2.584 -0.114
H -1.703 0.266 1.645
H 3.939 1.449 0.484
C 4.630 2.408 -1.242
H 2.118 3.095 -1.371
C 3.680 2.058 -0.376
C 1.377 1.205 -0.704
C -3.511 -1.726 1.816
C 0.413 0.830 0.143
C -1.062 -2.462 -0.994
H 5.657 2.105 -1.104
H 0.611 -1.289 -1.610
H -4.571 -0.297 1.041
H -4.142 -2.573 1.534
H 4.399 3.010 -2.112
C -0.222 -1.363 -0.926
C -2.366 -1.606 0.845

**C=CC/C=C/c1cccc(Cl)c1, C11H11Cl**

Rotational constants (GHz): 1.456, 0.336, 0.278

23
C11H11Cl
C -0.722 0.441 -0.048
C 0.396 1.173 0.007
C 1.264 2.773 1.690
H 0.858 3.228 -0.344
C -2.087 -1.517 -0.680
C 0.435 2.606 0.449
H -2.964 -0.899 -0.540
H -1.662 0.915 0.214
C -2.230 -2.840 -1.082
H 2.953 3.569 2.668
C -1.113 -3.644 -1.266
Cl 1.549 -4.086 -1.244
C 0.143 -3.094 -1.034
C 0.301 -1.779 -0.634
H 2.759 4.020 0.886
H -1.204 -4.674 -1.575
H -3.215 -3.249 -1.252
H 1.351 0.735 -0.262
C 2.385 3.490 1.752
H -0.584 2.951 0.632
C -0.823 -0.965 -0.458
H 1.296 -1.401 -0.450
H 0.915 2.247 2.571

**C=CC/C=C\c1cccc(Cl)c1, C11H11Cl**

Rotational constants (GHz): 1.094, 0.575, 0.402

23
C11H11Cl
H -0.851 -1.115 2.753
C -0.998 -0.172 -0.574
C 2.241 -1.353 1.895
H -2.020 -1.529 0.772
H 3.267 -1.683 1.963
C -0.561 -0.544 1.878
C 0.514 0.475 2.093
H 0.483 1.236 1.310
C -2.100 0.081 -1.398
C 0.278 0.162 -1.037
H -3.089 -0.189 -1.056
H 0.312 0.999 3.031
C -1.937 0.688 -2.636
H 1.155 -0.073 -0.452
C -1.215 -0.803 0.738
H -2.799 0.887 -3.257
H 1.497 -2.080 1.598
C 0.422 0.767 -2.277
H 2.681 0.609 2.457
Cl 2.012 1.175 -2.832
C 1.907 -0.092 2.167
H -0.528 1.512 -4.049
C -0.671 1.042 -3.088

**C=CC/C=C\c1cccc(N(C)C)c1, C13H17N**

Rotational constants (GHz): 0.921, 0.523, 0.356

31
C13H17N
H 0.564 1.552 1.466
C -2.430 0.125 -0.608
C -2.957 -2.209 -0.092
H -0.892 -3.560 0.313
C 2.058 -1.910 0.471
H -2.754 -3.193 -0.510
H 1.491 2.976 1.875
C 2.427 1.741 0.434
H -3.476 0.128 -0.901
C 1.193 2.337 1.039
C 2.611 0.467 0.063
H -2.331 0.653 0.349
C 0.361 3.165 0.097
H -0.109 3.859 -1.832
H -2.993 -2.299 1.001
H 3.598 0.186 -0.286
N -1.972 -1.248 -0.542
H -0.010 0.564 -0.534
C 1.134 -2.942 0.544
C -0.205 -2.731 0.244
H -1.874 0.682 -1.360
C 0.288 -0.420 -0.210
H 3.099 -2.084 0.709
C 0.536 3.244 -1.222
C 1.629 -0.630 0.113
H 1.328 2.698 -1.718
H 1.455 -3.932 0.840
C -0.650 -1.463 -0.165
H -0.446 3.726 0.555
H 3.265 2.418 0.314
H -3.935 -1.898 -0.448

**C=CC/C=C/c1cccc(S(C)(=O)=O)c1, C12H14O2S**

Rotational constants (GHz): 0.882, 0.253, 0.208

29
C12H14O2S
C -0.691 -1.321 1.003
C -2.871 -2.205 0.143
H 3.860 2.176 -1.281
H 3.230 2.274 1.705
C 0.391 -0.340 1.150
H -3.819 -1.785 0.488
H 2.526 1.519 -2.287
H 3.080 3.204 -2.518
C 2.463 1.528 1.554
H -0.582 -2.229 1.588
O 2.365 4.094 0.078
C 2.325 0.441 2.406
H -4.224 -2.876 -3.003
H -2.176 -3.158 -1.722
C -4.153 -2.525 -1.984
H -0.126 0.898 -0.551
H 1.202 -1.323 2.872
C 2.932 2.401 -1.799
C -1.790 -1.172 0.255
S 1.754 3.007 -0.629
O 0.510 3.189 -1.318
C 1.305 -0.482 2.198
H -1.938 -0.264 -0.320
C 1.569 1.657 0.494
H -2.627 -3.048 0.794
H -5.026 -2.045 -1.561
C -3.039 -2.679 -1.272
C 0.545 0.746 0.282
H 3.003 0.317 3.237